Conformers (computed, gas phase, atoms numbered as in the SMILES, hydrogens last, ±0.004 eV)

COCNC(=O)NC(C)(C)C

{"conformer": "1", "shape": "C1-O2-C3-N4 -66°; O2-C3-N4-C5 -75°; C3-N4-C5-O6 -160°; N4-C5-N7-C8 174°; C5-N7-C8-C9 -179°; hydrogen bond N7-H···O2 2.16 Å", "relative_energy_ev": 0.000}
{"conformer": "2", "shape": "C1-O2-C3-N4 -70°; O2-C3-N4-C5 93°; C3-N4-C5-O6 13°; N4-C5-N7-C8 -171°; C5-N7-C8-C9 177°", "relative_energy_ev": 0.031}
{"conformer": "3", "shape": "C1-O2-C3-N4 -177°; O2-C3-N4-C5 72°; C3-N4-C5-O6 170°; N4-C5-N7-C8 -176°; C5-N7-C8-C9 59°; hydrogen bond N7-H···O2 2.18 Å", "relative_energy_ev": 0.076}
{"conformer": "4", "shape": "C1-O2-C3-N4 67°; O2-C3-N4-C5 96°; C3-N4-C5-O6 -2°; N4-C5-N7-C8 171°; C5-N7-C8-C9 65°", "relative_energy_ev": 0.142}

COCCC(=N)OCN

{"conformer": "1", "shape": "C1-O2-C3-C4 -67°; O2-C3-C4-C5 -60°; C3-C4-C5-N6 19°; C4-C5-O7-C8 -177°; C5-O7-C8-N9 180°; hydrogen bond N6-H···O2 2.17 Å", "relative_energy_ev": 0.000}
{"conformer": "2", "shape": "C1-O2-C3-C4 97°; O2-C3-C4-C5 -65°; C3-C4-C5-N6 112°; C4-C5-O7-C8 177°; C5-O7-C8-N9 -180°", "relative_energy_ev": 0.027}
{"conformer": "3", "shape": "C1-O2-C3-C4 -180°; O2-C3-C4-C5 -180°; C3-C4-C5-N6 -108°; C4-C5-O7-C8 -177°; C5-O7-C8-N9 71°", "relative_energy_ev": 0.041}
{"conformer": "4", "shape": "C1-O2-C3-C4 68°; O2-C3-C4-C5 55°; C3-C4-C5-N6 82°; C4-C5-O7-C8 175°; C5-O7-C8-N9 -175°", "relative_energy_ev": 0.046}
{"conformer": "5", "shape": "C1-O2-C3-C4 171°; O2-C3-C4-C5 -72°; C3-C4-C5-N6 -32°; C4-C5-O7-C8 178°; C5-O7-C8-N9 179°", "relative_energy_ev": 0.096}

NCc1cccc(-c2ccncc2)c1

{"conformer": "1", "shape": "H15-N1-C2-C3 -65°; N1-C2-C3-C4 133°; C6-C7-C8-C9 35°", "relative_energy_ev": 0.000}
{"conformer": "2", "shape": "H15-N1-C2-C3 174°; N1-C2-C3-C4 146°; C6-C7-C8-C9 143°", "relative_energy_ev": 0.004}
{"conformer": "3", "shape": "H15-N1-C2-C3 66°; N1-C2-C3-C4 40°; C6-C7-C8-C9 -144°", "relative_energy_ev": 0.006}
{"conformer": "4", "shape": "H15-N1-C2-C3 58°; N1-C2-C3-C4 86°; C6-C7-C8-C9 -38°", "relative_energy_ev": 0.011}

COC(CCC(=O)O)(OC)c1cccs1

{"conformer": "1", "shape": "C1-O2-C3-C4 -175°; O2-C3-C4-C5 178°; C3-C4-C5-C6 76°; C4-C5-C6-O7 43°; C5-C6-O8-H23 -178°", "relative_energy_ev": 0.000}
{"conformer": "2", "shape": "C1-O2-C3-C4 173°; O2-C3-C4-C5 61°; C3-C4-C5-C6 -177°; C4-C5-C6-O7 2°; C5-C6-O8-H23 180°", "relative_energy_ev": 0.029}
{"conformer": "3", "shape": "C1-O2-C3-C4 -57°; O2-C3-C4-C5 -58°; C3-C4-C5-C6 173°; C4-C5-C6-O7 112°; C5-C6-O8-H23 179°", "relative_energy_ev": 0.031}
{"conformer": "4", "shape": "C1-O2-C3-C4 57°; O2-C3-C4-C5 51°; C3-C4-C5-C6 75°; C4-C5-C6-O7 -140°; C5-C6-O8-H23 180°", "relative_energy_ev": 0.052}
{"conformer": "5", "shape": "C1-O2-C3-C4 -173°; O2-C3-C4-C5 -62°; C3-C4-C5-C6 176°; C4-C5-C6-O7 -131°; C5-C6-O8-H23 179°", "relative_energy_ev": 0.084}